**Torsional energies, computed (gas phase, the rest relaxed at each angle, atoms numbered as in the SMILES, hydrogens last, from a machine-learned potential, ±0.1 kcal/mol)**

**C=C(C)C1=CCCS1(=O)=O**

C1-C2-C4-C5 angle (degrees): energy (kcal/mol)
- 0: 2.7
- 60: 2.0
- 120: 2.8
- 180: 0.0
- 240: 2.8
- 300: 2.0

**FC(F)(F)[C@@H]1C=N1**

F1-C2-C5-C6 angle (degrees): energy (kcal/mol)
- 0: 0.2
- 60: 1.2
- 120: 0.3
- 180: 1.2
- 240: 0.2
- 300: 1.2